## Geometry (calculated, gas phase, Å, at the energy minimum)

### C=C(OB(O)[C@@H]1CCCC[C@]1(Br)P(C)C)C(C)(C)CS(C)(=O)=O, C15H29BBrO4PS

52
C=C(OB(O)[C@@H]1CCCC[C@]1(Br)P(C)C)C(C)(C)CS(C)(=O)=O C15H29BBrO4PS
H -0.2130 3.6912 -0.3526
H 1.2949 0.9797 -2.8402
H -3.1002 3.3474 -1.2241
C 0.3811 3.7268 -1.2689
H 2.3367 3.1482 -1.9356
C 1.7118 3.0224 -1.0460
S -0.8544 -1.1781 2.9031
H -1.7482 -1.1322 -0.7224
H -1.3193 3.5694 -2.6153
C -1.2338 0.5199 3.2130
C 0.2855 -3.4702 -0.3921
O -0.8968 -1.8768 4.1569
O -1.6846 -1.6226 1.8190
B 0.5990 -0.7311 -1.6653
C 2.8826 -2.1302 1.4674
O 0.2619 -1.6171 -2.6348
H 3.3445 -2.0923 2.4546
C -0.3757 3.0624 -2.4163
H -0.5264 0.9202 3.9347
H -1.2138 1.0670 2.2725
H 1.4770 -3.5024 3.4011
Br -1.3639 0.9050 -3.9123
H 3.3159 -2.9625 0.9137
H -0.0562 -3.4529 -1.4119
H 2.4526 1.0298 -0.6599
H 0.9149 -0.2151 1.7130
H 0.5364 4.7789 -1.5119
H -2.8282 -0.5357 -2.0177
H 2.2499 3.4753 -0.2117
H 0.2032 -4.3850 0.1700
H 1.4254 -0.9334 3.2582
P -1.8257 1.3170 -0.7525
H 1.6149 -4.4504 1.9185
C 1.4953 1.5387 -0.7839
H 0.9512 1.4158 0.1547
C 0.7173 0.8405 -1.9160
H -3.3058 -0.4840 -0.3014
H 0.2258 3.1443 -3.3252
H -0.0182 -1.1669 -3.4383
C -0.6235 1.5708 -2.1624
C 0.8396 -1.0934 2.3524
H -2.2367 0.5198 3.6344
O 0.9053 -1.1501 -0.4007
C 1.3639 -2.3306 1.5989
H 3.1120 -1.2059 0.9386
C 1.1002 -3.6111 2.3848
C 0.7886 -2.3880 0.1968
H -3.5338 2.0487 -2.3637
C -3.2754 2.2787 -1.3296
H 0.0381 -3.8398 2.4445
C -2.4760 -0.3735 -1.0003
H -4.1159 2.0134 -0.6882

Rotational constants (GHz): 0.304, 0.126, 0.118

### C[C@@H]1[C@@H](OC(N)=O)CC[C@H]1[C@@](C)(c1cnnc(Cl)c1)C(F)F, C14H18ClF2N3O2

40
C[C@@H]1[C@@H](OC(N)=O)CC[C@H]1[C@@](C)(c1cnnc(Cl)c1)C(F)F C14H18ClF2N3O2
O 0.1189 0.4721 -3.3465
H 1.9942 1.0460 2.1266
N -2.8609 1.8676 0.4850
C 2.3716 1.3737 -0.0094
H 2.5030 2.4486 -0.1133
C 1.6486 0.7635 -1.1928
H -1.3318 -0.7620 3.3773
C 1.4850 0.9757 1.1672
H 3.3567 0.9130 0.0762
H -1.8704 2.0025 -3.4174
C 2.2725 -1.6602 -1.0570
C -1.9276 1.1560 1.1018
C -0.3523 -0.8289 1.4292
C -3.0916 0.1817 -1.0210
F -0.4203 -2.8561 0.1222
H 0.4161 -1.0190 3.4399
C 1.2169 -0.6203 -0.6989
C -0.5829 -2.3423 1.3722
H 0.2905 -0.8937 -1.1950
Cl -3.8775 -0.3928 -2.4437
H 2.0105 -2.6336 -0.6464
N -3.4580 1.3763 -0.6050
C -0.1658 1.3564 -2.5730
H 1.7424 -1.1534 1.3257
H -1.5801 -2.6185 1.7185
O 0.5056 1.6124 -1.4279
N -1.1754 2.2498 -2.7377
H 3.2497 -1.3806 -0.6585
H 2.2331 0.7119 -2.1084
C 1.0424 -0.4681 0.8406
H -1.5219 1.6448 1.9738
H -0.2221 0.5773 3.0936
H 2.3594 -1.7543 -2.1387
H -1.4771 2.7819 -1.9415
H 0.6262 1.6468 1.1942
F 0.3231 -2.9865 2.1522
C -0.3781 -0.4833 2.9267
H -1.8802 -1.5745 -0.8599
C -2.1137 -0.6167 -0.4257
C -1.4784 -0.1131 0.6946

Rotational constants (GHz): 0.342, 0.251, 0.206